Geometry, computed (isolated molecules, Å, at the energy minimum)

45
C13H27N3OSi
H -0.611 2.156 2.246
H 1.269 3.018 1.047
C -2.377 2.674 0.042
C 2.308 -4.440 -2.311
C 1.238 1.196 -0.058
C -0.099 1.210 2.487
H -3.202 3.115 -0.520
C -2.867 -0.021 -1.296
H -0.332 1.218 -3.071
H -0.318 2.857 -2.411
H 1.307 1.799 -0.963
H 2.246 -5.517 -2.176
C -0.164 0.509 0.029
H -2.469 -0.795 -1.954
C -0.522 0.143 1.484
H -0.005 -0.771 1.785
C 1.710 2.012 1.125
N 0.674 -2.856 -1.467
C 0.063 -1.986 -0.489
O 1.928 -4.040 0.011
H -1.538 0.664 3.999
C 1.807 -0.203 -0.325
H -3.734 0.420 -1.792
H -3.221 -0.502 -0.382
H 1.692 1.912 3.154
H 3.360 -4.164 -2.303
H 0.386 -2.363 0.485
H 2.122 -0.700 0.599
H 0.033 -0.136 4.155
Si -1.582 1.294 -0.944
H -1.595 -0.050 1.584
C -0.462 0.801 3.901
N 1.348 1.364 2.376
H -2.779 2.313 0.990
N 0.456 -0.623 -0.758
H 2.583 -0.303 -1.083
H -1.664 3.470 0.262
H 1.872 -4.169 -3.270
C -0.935 1.970 -2.559
H -0.151 1.559 4.621
H 2.795 2.126 1.084
H -1.024 -2.050 -0.551
H -1.761 2.248 -3.216
H 0.582 -2.588 -2.430
C 1.632 -3.768 -1.139

Structure: CC(=O)NCN1C[C@@H]2CN[C@H](C)C[C@@]21[Si](C)(C)C

45
C13H27N3OSi
N 1.928 2.182 0.239
H -0.964 -4.264 0.249
O -0.028 -2.602 2.879
H 0.301 3.314 -0.460
H -1.384 -4.925 1.834
C -0.807 -1.326 -2.141
C -1.854 1.633 0.909
H -1.901 1.402 -3.473
C -0.688 -4.277 1.302
H 2.067 1.086 1.983
H -2.398 1.821 1.835
C -0.333 1.799 0.952
C 2.115 0.885 0.911
C 0.631 2.858 0.476
H -0.046 1.538 1.975
N -1.670 0.173 0.587
C -1.776 -0.671 1.763
N -1.621 -2.047 1.364
H 3.688 -0.577 1.090
H 1.319 2.008 -2.687
H -2.106 -2.330 0.531
H -0.082 -2.007 -1.694
H -2.773 1.240 -1.948
H -0.797 -1.490 -3.220
H -1.031 -0.484 2.542
C 3.509 0.378 0.596
C -0.728 -2.903 1.927
H 0.967 0.666 -3.759
H 0.886 -0.812 1.488
C 1.044 -0.213 0.588
H 0.760 3.660 1.207
H -2.353 2.137 0.085
H -1.799 -1.587 -1.771
H 0.312 -4.682 1.418
C -1.821 1.530 -2.392
H -2.768 -0.505 2.190
H 4.260 1.094 0.921
H -1.657 2.592 -2.200
C 1.119 0.935 -2.711
Si -0.424 0.465 -1.750
H 2.011 0.410 -2.368
H 1.433 -0.892 -0.178
H 3.624 0.225 -0.480
C -0.227 0.511 0.144
H 2.062 2.050 -0.752

Structure: CC(=O)NCN1C[C@@H]2CN[C@H](C)C[C@]21[Si](C)(C)C